Computed bond lengths and angles (gas phase, atoms numbered as in the SMILES, hydrogens last)

CC(=O)O[C@H](CC(N)=O)CC(=O)O:

bond	length (Å)
C1-C2	1.498
C2=O3	1.205
C2-O4	1.348
O4-C5	1.443
C5-C6	1.529
C6-C7	1.510
C7-N8	1.346
C7=O9	1.228
C5-C10	1.523
C10-C11	1.518
C11=O12	1.202
C11-O13	1.337

angle	value (degrees)
C1-C2-O3	125.7
C1-C2-O4	110.7
O3-C2-O4	123.6
C2-O4-C5	116.8
O4-C5-C6	110.4
O4-C5-C10	104.3
C6-C5-C10	115.4
C5-C6-C7	112.2
C6-C7-N8	116.2
C6-C7-O9	122.2
N8-C7-O9	121.6
C5-C10-C11	111.8
C10-C11-O12	122.5
C10-C11-O13	115.9

C[S@](=O)[C@H]1O[C@H]1c1ccc(C#N)cc1:

bond	length (Å)
C1-S2	1.799
S2=O3	1.478
S2-C4	1.801
C4-O5	1.416
O5-C6	1.426
C6-C7	1.487
C7:C8	1.393
C8:C9	1.387
C9:C10	1.396
C10-C11	1.434
C11#N12	1.158
C10:C13	1.396
C13:C14	1.387
C6-C4	1.471
C14:C7	1.395

angle	value (degrees)
C1-S2-O3	106.9
C1-S2-C4	93.7
O3-S2-C4	105.9
S2-C4-O5	116.0
S2-C4-C6	122.0
O5-C4-C6	59.2
C4-O5-C6	62.3
O5-C6-C7	117.7
O5-C6-C4	58.5
C7-C6-C4	122.9
C6-C7-C8	121.3
C6-C7-C14	118.9
C8-C7-C14	119.9
C7-C8-C9	120.1

C[S@](=O)[C@H]1O[C@@H]1c1ccc(C#N)cc1:

bond	length (Å)
C1-S2	1.794
S2=O3	1.479
S2-C4	1.808
C4-O5	1.413
O5-C6	1.438
C6-C7	1.482
C7:C8	1.394
C8:C9	1.386
C9:C10	1.397
C10-C11	1.434
C11#N12	1.158
C10:C13	1.395
C13:C14	1.387
C6-C4	1.465
C14:C7	1.394

angle	value (degrees)
C1-S2-O3	107.0
C1-S2-C4	94.6
O3-S2-C4	106.7
S2-C4-O5	116.6
S2-C4-C6	117.5
O5-C4-C6	59.9
C4-O5-C6	61.8
O5-C6-C7	116.9
O5-C6-C4	58.3
C7-C6-C4	121.2
C6-C7-C8	120.9
C6-C7-C14	119.3
C8-C7-C14	119.8
C7-C8-C9	120.2

C[S@](=O)[C@@H]1O[C@H]1c1ccc(C#N)cc1:

bond	length (Å)
C1-S2	1.795
S2=O3	1.479
S2-C4	1.800
C4-O5	1.415
O5-C6	1.437
C6-C7	1.482
C7:C8	1.394
C8:C9	1.386
C9:C10	1.396
C10-C11	1.435
C11#N12	1.158
C10:C13	1.396
C13:C14	1.387
C6-C4	1.466
C14:C7	1.393

angle	value (degrees)
C1-S2-O3	107.4
C1-S2-C4	94.4
O3-S2-C4	105.8
S2-C4-O5	115.1
S2-C4-C6	119.0
O5-C4-C6	59.8
C4-O5-C6	61.9
O5-C6-C7	116.9
O5-C6-C4	58.3
C7-C6-C4	121.0
C6-C7-C8	120.8
C6-C7-C14	119.3
C8-C7-C14	119.9
C7-C8-C9	120.2

C[S@](=O)[C@@H]1O[C@@H]1c1ccc(C#N)cc1:

bond	length (Å)
C1-S2	1.796
S2=O3	1.480
S2-C4	1.800
C4-O5	1.416
O5-C6	1.433
C6-C7	1.485
C7:C8	1.394
C8:C9	1.385
C9:C10	1.396
C10-C11	1.434
C11#N12	1.158
C10:C13	1.395
C13:C14	1.387
C6-C4	1.468
C14:C7	1.392

angle	value (degrees)
C1-S2-O3	107.3
C1-S2-C4	93.9
O3-S2-C4	104.7
S2-C4-O5	116.6
S2-C4-C6	120.4
O5-C4-C6	59.5
C4-O5-C6	62.0
O5-C6-C7	117.5
O5-C6-C4	58.4
C7-C6-C4	122.9
C6-C7-C8	118.9
C6-C7-C14	121.2
C8-C7-C14	119.9
C7-C8-C9	120.3

N#C/C=C(\CN)C1CC1:

bond	length (Å)
N1#C2	1.159
C2-C3	1.429
C3=C4	1.343
C4-C5	1.504
C5-N6	1.465
C4-C7	1.478
C7-C8	1.497
C8-C9	1.501
C9-C7	1.514

angle	value (degrees)
N1-C2-C3	178.9
C2-C3-C4	122.6
C3-C4-C5	122.0
C3-C4-C7	122.8
C5-C4-C7	115.2
C4-C5-N6	109.2
C4-C7-C8	123.1
C4-C7-C9	118.4
C8-C7-C9	59.8
C7-C8-C9	60.7
C8-C9-C7	59.5